Calculated bonds broken and formed (gas phase, 298.15 K, bond dissociation enthalpies in kJ/mol, machine-learned potential, ±2 kJ/mol)

CC1CN(P(C)C)CN1 + N -> CP(C)N + CC1CNCN1; broken P-N in CC1CN(P(C)C)CN1 290, N-H in N 449; formed P-N in CP(C)N 343, N-H in CC1CNCN1 382; ΔH 739 - 725 = 14 kJ/mol